## Computed geometry (gas phase, Å, at the energy minimum)

28
C12H16
C -1.119 -1.285 -2.838
H 0.828 -0.518 -2.326
H 2.696 1.064 0.450
C 0.121 -0.508 -3.153
H -0.731 2.646 0.615
H 0.207 3.503 1.839
H 0.611 -0.928 -4.031
H -0.347 -2.914 2.649
H -0.111 0.533 -3.387
H 2.393 2.776 0.780
C -0.359 -0.147 -0.027
C -1.553 -1.671 -1.630
H -1.395 -3.332 0.453
H -1.713 -1.593 -3.691
H -0.991 2.295 2.322
H 1.499 1.951 -0.494
C 0.842 1.456 1.514
C -0.937 -2.374 0.663
C -0.233 2.540 1.579
H -0.399 0.640 -0.768
C 1.924 1.831 0.503
C 0.236 0.106 1.210
C 0.241 -0.908 2.165
H -2.440 -2.293 -1.592
C -0.349 -2.139 1.896
H 0.702 -0.729 3.128
C -0.932 -1.384 -0.326
H 1.309 1.383 2.499
SMILES: C/C=C\c1cccc(C(C)C)c1

45
C16H22O6S
C -1.496 -0.280 -1.194
O 1.626 0.831 1.293
H 0.103 -0.390 4.853
C 1.435 2.179 0.885
H -2.689 -1.683 1.468
O -0.204 0.325 -0.861
C 0.898 -0.208 -1.386
H -2.509 -2.118 -0.814
O 0.938 -1.196 -2.073
O 0.237 -2.159 1.646
O 3.251 0.106 -1.721
S 1.857 2.362 -0.932
H -2.688 -0.591 -2.925
C -1.633 -1.588 -0.441
H -1.371 0.989 1.302
H -1.539 2.520 -0.838
C 0.347 -0.945 3.955
H 2.099 2.846 1.434
C -0.672 -1.411 1.909
C -2.372 1.944 -1.239
H -3.269 2.556 -1.174
H -0.991 -0.345 -3.322
C -1.862 -1.125 1.024
C 3.015 -1.125 0.370
C -2.504 0.621 -0.499
H -0.770 -2.240 -0.532
H -1.187 2.030 -3.073
C 3.705 -1.095 -1.020
H 3.441 -1.960 -1.620
O -0.762 -0.748 3.070
H -3.481 0.184 -0.737
C 2.164 0.580 -0.993
H 0.394 2.439 1.051
C -2.061 1.500 -2.700
C -2.223 0.394 0.977
C -1.791 -0.031 -2.659
H -3.062 0.631 1.626
H 3.530 0.926 0.551
H 2.151 -1.783 0.383
H -2.886 1.727 -3.373
H 4.786 -1.011 -0.939
H 1.253 -0.559 3.496
C 2.618 0.328 0.441
H 3.706 -1.423 1.155
H 0.471 -2.002 4.177
SMILES: COC(=O)[C@H]1C[C@H]2CCC[C@]2(OC(=O)[C@]23OCC[C@@H]2OCS3)C1